Isomers, calculated (isolated molecules, 298.15 K)

**C5H3Cl (±0.3 kcal/mol)**

isomer: enthalpy above the lowest of these (kcal/mol)
C#CC=C=CCl: 3.3
C#CC#CCCl: 0.0

**C8H8BrNO2 (±0.5 kcal/mol)**

O=C(CBr)OCc1ccncc1: 19.3
O=C(Cc1ccncc1)OCBr: 17.5
O=C(O)c1cccc(NCBr)c1: 0.0

**C3H4BrFO (±0.16 kcal/mol)**

FCO/C=C/Br: 0.6
FCO/C=C\Br: 0.0

**C8H9NO2 (±0.2 kcal/mol)**

CC(=O)O/C=C(/C#N)C1CC1: 0.8
CC(=O)O/C=C(\C#N)C1CC1: 0.0